# Computed electron affinities of radicals (gas phase, 298.15 K, ±0.5 kcal/mol)

radical,anion,electron affinity (kcal/mol)
N#Cc1ccc(C(=CB([O])O)C2CC2)cc1,N#Cc1ccc(C(=CB([O-])O)C2CC2)cc1,80.6
N#Cc1ccc(C(=C[CH]C(=O)O)C2CC2)cc1,N#Cc1ccc(C(=C[CH-]C(=O)O)C2CC2)cc1,59.0
N#Cc1ccc(C(=CCC([O])=O)C2CC2)cc1,N#Cc1ccc(C(=CCC(=O)[O-])C2CC2)cc1,89.7
[NH]C(=CC(F)(F)F)C1CC1,[NH-]C(=CC(F)(F)F)C1CC1,51.7
[NH]C(=O)C(=CC1CC1)C1CC1,[NH-]C(=O)C(=CC1CC1)C1CC1,66.0
[NH]C(=O)C(=CCF)C1CC1,[NH-]C(=O)C(=CCF)C1CC1,73.7
[NH]C=C(CO)C1CC1,[NH-]C=C(CO)C1CC1,33.9
NC=C(C[O])C1CC1,NC=C(C[O-])C1CC1,49.1
[O]C(=O)C(=CF)C1CC1,O=C([O-])C(=CF)C1CC1,86.7
[O]C(=O)C(=CC(=O)O)C1CC1,O=C(O)C=C(C(=O)[O-])C1CC1,105.9